Proton affinities, calculated (isolated molecules, 298.15 K, from a machine-learned potential, ±2 kJ/mol)

**CC(Nc1ccco1)C(=O)O**

ion formed: atom, proton affinity (kJ/mol)
- CC([NH2+]c1ccco1)C(=O)O: N, 894.5
- CC(Nc1ccco1)C(O)=[OH+]: O, 846.2

**C#CCC(=O)CC1CO1**

- C#CCC(=[OH+])CC1CO1: O, 857.2
- C#CCC(=O)CC1C[OH+]1: O, 857.0

**CSc1cccc(CCCc2ccccc2)c1**

- C[SH+]c1cccc(CCCc2ccccc2)c1: S, 870.1

**CC(C)(C)CC(=O)CO**

- CC(C)(C)CC(=[OH+])CO: O, 846.7